Effects of one substituent (computed, gas phase, 298.15 K, machine-learned potential, ±2 kJ/mol):

Bond dissociation enthalpy:

{"substituent": "4-methylphenyl", "molecule": "CCC(Br)Cc1ccc(C)cc1", "product": "CC[CH]Cc1ccc(C)cc1 + [Br]", "bond_dissociation_enthalpy_kj_per_mol": 303}
{"substituent": "2-thienyl", "molecule": "CCC(Br)Cc1cccs1", "product": "CC[CH]Cc1cccs1 + [Br]", "bond_dissociation_enthalpy_kj_per_mol": 300}
{"substituent": "ethyl", "molecule": "CCCC(Br)CC", "product": "CC[CH]CCC + [Br]", "bond_dissociation_enthalpy_kj_per_mol": 301}
{"substituent": "propynyl", "molecule": "CC#CCC(Br)CC", "product": "CC#CC[CH]CC + [Br]", "bond_dissociation_enthalpy_kj_per_mol": 305}
{"substituent": "H", "molecule": "CCC(C)Br", "product": "C[CH]CC + [Br]", "bond_dissociation_enthalpy_kj_per_mol": 300}

{"substituent": "formyl", "molecule": "NC(=O)c1cccc(C=O)n1", "product": "NC(=O)c1[c]ccc(C=O)n1 + [H]", "bond_dissociation_enthalpy_kj_per_mol": 485}
{"substituent": "acetoxy", "molecule": "CC(=O)Oc1cccc(C(N)=O)n1", "product": "CC(=O)Oc1cc[c]c(C(N)=O)n1 + [H]", "bond_dissociation_enthalpy_kj_per_mol": 488}
{"substituent": "ethynyl", "molecule": "C#Cc1cccc(C(N)=O)n1", "product": "C#Cc1cc[c]c(C(N)=O)n1 + [H]", "bond_dissociation_enthalpy_kj_per_mol": 485}
{"substituent": "H", "molecule": "2-carbamoylpyridine (NC(=O)c1ccccn1)", "product": "NC(=O)c1[c]cccn1 + [H]", "bond_dissociation_enthalpy_kj_per_mol": 484}
{"substituent": "dimethylamino", "molecule": "CN(C)c1cccc(C(N)=O)n1", "product": "CN(C)c1cc[c]c(C(N)=O)n1 + [H]", "bond_dissociation_enthalpy_kj_per_mol": 488}

Proton affinity:

{"substituent": "fluoro", "molecule": "C#CCC(N)F", "product": "C#CCC([NH3+])F", "proton_affinity_kj_per_mol": 858}
{"substituent": "cyano", "molecule": "C#CCC(N)C#N", "product": "C#CCC([NH3+])C#N", "proton_affinity_kj_per_mol": 850}
{"substituent": "methoxy", "molecule": "C#CCC(N)OC", "product": "C#CCC([NH3+])OC", "proton_affinity_kj_per_mol": 909}
{"substituent": "4-(trifluoromethyl)phenyl", "molecule": "C#CCC(N)c1ccc(C(F)(F)F)cc1", "product": "C#CCC([NH3+])c1ccc(C(F)(F)F)cc1", "proton_affinity_kj_per_mol": 908}
{"substituent": "mercapto", "molecule": "C#CCC(N)S", "product": "C#CCC([NH3+])S", "proton_affinity_kj_per_mol": 897}